**Reaction enthalpies from bond strengths (computed, isolated molecules, 298.15 K, bond dissociation enthalpies in kJ/mol, machine-learned potential, ±2 kJ/mol)**

CCc1nc(O)c[nH]1 + O -> CC(O)c1nc(O)c[nH]1 + [H][H]
Broken: C-H in CCc1nc(O)c[nH]1 356, O-H in O 496
Formed: C-O in CC(O)c1nc(O)c[nH]1 343, H-H in [H][H] 435
ΔH = 852 - 778 = 74 kJ/mol

COc1c[nH]cn1 + N -> Nc1c[nH]cn1 + CO
Broken: C-O in COc1c[nH]cn1 445, N-H in N 449
Formed: C-N in Nc1c[nH]cn1 453, O-H in CO 438
ΔH = 894 - 891 = 3 kJ/mol

COc1ncc[nH]1 + OO -> O + COc1ncc(O)[nH]1
Broken: H-C in COc1ncc[nH]1 504, O-O in OO 210
Formed: H-O in O 496, C-O in COc1ncc(O)[nH]1 480
ΔH = 714 - 976 = -262 kJ/mol